## Calculated conformers (gas phase, atoms numbered as in the SMILES, hydrogens last, from a machine-learned potential, ±0.1 kcal/mol)

### C#C[C@]1(C(=O)Nc2cc3c(cn2)OCC3)C[C@H](S(N)(=O)=O)NO1

{"conformer": "1", "shape": "C2-C3-C4-O5 -83°; C3-C4-N6-C7 180°; C4-N6-C7-C8 4°; C16-C17-S18-N19 -43°; C17-S18-N19-H35 74°", "delta_e_kcal_per_mol": 0.00}
{"conformer": "2", "shape": "C2-C3-C4-O5 -161°; C3-C4-N6-C7 176°; C4-N6-C7-C8 -4°; C16-C17-S18-N19 177°; C17-S18-N19-H35 61°", "delta_e_kcal_per_mol": 2.67}
{"conformer": "3", "shape": "C2-C3-C4-O5 -158°; C3-C4-N6-C7 176°; C4-N6-C7-C8 0°; C16-C17-S18-N19 177°; C17-S18-N19-H35 -71°", "delta_e_kcal_per_mol": 2.71}
{"conformer": "4", "shape": "C2-C3-C4-O5 -87°; C3-C4-N6-C7 -180°; C4-N6-C7-C8 7°; C16-C17-S18-N19 -168°; C17-S18-N19-H35 -105°", "delta_e_kcal_per_mol": 2.76}
{"conformer": "5", "shape": "C2-C3-C4-O5 -152°; C3-C4-N6-C7 176°; C4-N6-C7-C8 0°; C16-C17-S18-N19 172°; C17-S18-N19-H35 107°", "delta_e_kcal_per_mol": 3.22}

### C#C[C@]1(C(=O)O)CCN(B(O)O)C1

{"conformer": "1", "shape": "C2-C3-C4-O5 110°; C3-C4-O6-H15 178°; C8-N9-B10-O11 179°; N9-B10-O11-H20 -179°; N9-B10-O12-H21 2°", "delta_e_kcal_per_mol": 0.00}
{"conformer": "2", "shape": "C2-C3-C4-O5 120°; C3-C4-O6-H15 180°; C8-N9-B10-O11 3°; N9-B10-O11-H20 -1°; N9-B10-O12-H21 180°", "delta_e_kcal_per_mol": 0.02}
{"conformer": "3", "shape": "C2-C3-C4-O5 -117°; C3-C4-O6-H15 -180°; C8-N9-B10-O11 177°; N9-B10-O11-H20 -178°; N9-B10-O12-H21 180°", "delta_e_kcal_per_mol": 0.44}
{"conformer": "4", "shape": "C2-C3-C4-O5 -29°; C3-C4-O6-H15 177°; C8-N9-B10-O11 178°; N9-B10-O11-H20 -180°; N9-B10-O12-H21 -178°", "delta_e_kcal_per_mol": 3.13}

### C#C[C@]1(C(=O)O)CN[C@H](C#N)C[C@H](N)[C@H]1CC(C)C

{"conformer": "1", "shape": "C2-C3-C4-O5 124°; C3-C4-O6-H21 -179°; C12-C13-N14-H29 64°; C13-C15-C16-C17 -97°; C15-C16-C17-C18 168°", "delta_e_kcal_per_mol": 0.00}
{"conformer": "2", "shape": "C2-C3-C4-O5 -125°; C3-C4-O6-H21 179°; C12-C13-N14-H29 -66°; C13-C15-C16-C17 -77°; C15-C16-C17-C18 -74°", "delta_e_kcal_per_mol": 0.69}
{"conformer": "3", "shape": "C2-C3-C4-O5 133°; C3-C4-O6-H21 -178°; C12-C13-N14-H29 170°; C13-C15-C16-C17 177°; C15-C16-C17-C18 70°", "delta_e_kcal_per_mol": 1.57}
{"conformer": "4", "shape": "C2-C3-C4-O5 142°; C3-C4-O6-H21 -177°; C12-C13-N14-H29 -58°; C13-C15-C16-C17 -178°; C15-C16-C17-C18 -171°", "delta_e_kcal_per_mol": 3.29}

### C#C[C@]1(C(=O)O)CN[C@H](C#N)C[C@H](N)[C@@H]1CC(C)C

{"conformer": "1", "shape": "C2-C3-C4-O5 111°; C3-C4-O6-H21 178°; C12-C13-N14-H29 -68°; C13-C15-C16-C17 132°; C15-C16-C17-C18 -73°", "delta_e_kcal_per_mol": 0.00}
{"conformer": "2", "shape": "C2-C3-C4-O5 105°; C3-C4-O6-H21 177°; C12-C13-N14-H29 176°; C13-C15-C16-C17 60°; C15-C16-C17-C18 63°", "delta_e_kcal_per_mol": 1.82}
{"conformer": "3", "shape": "C2-C3-C4-O5 -92°; C3-C4-O6-H21 -175°; C12-C13-N14-H29 175°; C13-C15-C16-C17 66°; C15-C16-C17-C18 62°", "delta_e_kcal_per_mol": 1.87}
{"conformer": "4", "shape": "C2-C3-C4-O5 -164°; C3-C4-O6-H21 179°; C12-C13-N14-H29 -60°; C13-C15-C16-C17 55°; C15-C16-C17-C18 59°", "delta_e_kcal_per_mol": 3.42}
{"conformer": "5", "shape": "C2-C3-C4-O5 -142°; C3-C4-O6-H21 177°; C12-C13-N14-H29 -65°; C13-C15-C16-C17 142°; C15-C16-C17-C18 162°", "delta_e_kcal_per_mol": 4.08}